Reaction energies, calculated (gas phase, 298.15 K, ±0.019 to 0.05 eV)

reaction: type, heat of reaction (eV)
- O=[N+]([O-])c1ccc(CC2CC2OC(F)(F)F)cc1 + water (O) ⇌ FC(F)(F)OC1CC1Cc1ccccc1 + nitric acid (O[N+](=O)[O-]): reverse of the nitration of the aromatic ring with nitric acid, 1.324
- CCCNCC + methylamine (CN) ⇌ CCCNCCN + methane (C): reverse of the exchange of groups with methane, -0.221
- Cc1cccc(S(C)(=O)=O)c1 + O=COCCl ⇌ CS(=O)(=O)c1cccc(C(=O)OCCl)c1 + methane (C): reverse of the exchange of groups with methane, -0.463
- CC(C)(Cl)CC(=O)Oc1ccccc1 + hydrogen chloride (Cl) ⇌ CC(C)CC(=O)Oc1ccccc1 + chlorine (ClCl): reverse of the chlorination of a saturated carbon, 1.389
- ethane (CC) + CC1CCN(S)C(=O)C1 ⇌ CCC1CCN(S)C(=O)C1 + methane (C): reverse of the exchange of groups with methane, -0.100
- CN(C)CN + NC(C(=O)O)c1ccccc1 ⇌ CN(C)CNC(=O)C(N)c1ccccc1 + water (O): reverse of the hydrolysis of the C(=O)-N bond, -0.394
- COC1(NC=O)CNC2CCSC21 + Cc1ccc2ccncc2c1 ⇌ COC1(NC(=O)c2ccc3ccncc3c2)CNC2CCSC21 + methane (C): reverse of the exchange of groups with methane, -0.383
- NC(=O)N1CC1 ⇌ N#CN1CC1 + water (O): reverse of the addition of water to the C≡N bond, 1.261
- COC(C)OC + Cc1ccc(Cl)cc1 ⇌ COC(C)(OC)c1ccc(Cl)cc1 + methane (C): reverse of the exchange of groups with methane, -0.253
- O=[N+]([O-])c1ccsc1CCC(Cl)c1ccc(F)cc1 + water (O) ⇌ Fc1ccc(C(Cl)CCc2cccs2)cc1 + nitric acid (O[N+](=O)[O-]): reverse of the nitration of the aromatic ring with nitric acid, 1.266
- CC(C)(C)C1CCCC(C(O)C#N)O1 ⇌ CC(C)(C)C1CCCC(C=O)O1 + hydrogen cyanide (C#N): reverse of the addition of hydrogen cyanide to the carbonyl group, 0.709
- O=[N+]([O-])c1ccc2c([N+](=O)[O-])cc(C(F)(F)F)nc2c1 + water (O) ⇌ O=[N+]([O-])c1ccc2ccc(C(F)(F)F)nc2c1 + nitric acid (O[N+](=O)[O-]): reverse of the nitration of the aromatic ring with nitric acid, 0.950